Reaction energies (calculated, isolated molecules, 298.15 K, from a machine-learned potential, ±0.7 kcal/mol)

| reaction | type | heat of reaction (kcal/mol) |
| --- | --- | --- |
| CC(C)C1CCC(=O)C(F)C1 + hydrogen cyanide, C#N ⇌ CC(C)C1CCC(O)(C#N)C(F)C1 | addition of hydrogen cyanide to the carbonyl group | -13.9 |
| CC(C)C1CCC(=O)C(F)C1 + hydroxylamine, NO ⇌ CC(C)C1CCC(=NO)C(F)C1 + water, O | oxime formation | -10.5 |
| CC(C)C1CCC(=O)C(F)C1 + methylamine, CN ⇌ CN=C1CCC(C(C)C)CC1F + water, O | imine formation with methylamine | -2.7 |
| CC(C)C1CCC(=O)C(F)C1 + methanol, CO ⇌ COC1(O)CCC(C(C)C)CC1F | addition of methanol to the carbonyl group | -12.8 |
| CC(C)C1CCC(=O)C(N(C)C)C1 + chlorine, ClCl ⇌ CN(C)C1CC(C(C)(C)Cl)CCC1=O + hydrogen chloride, Cl | chlorination of a saturated carbon | -33.8 |
| CC(C)C1CCC(=O)C(N(C)C)C1 + methane, C ⇌ CC1CCC(=O)C(N(C)C)C1 + propane, CCC | exchange of groups with methane | 2.7 |
| CC(C)C1CCC(=O)C(N(C)C)C1 + hydrogen cyanide, C#N ⇌ CC(C)C1CCC(O)(C#N)C(N(C)C)C1 | addition of hydrogen cyanide to the carbonyl group | -15.5 |
| CC(C)C1CCC(=O)C([N+](=O)[O-])C1 + chlorine, ClCl ⇌ CC(C)C1CC(Cl)C(=O)C([N+](=O)[O-])C1 + hydrogen chloride, Cl | chlorination of a saturated carbon | -27.7 |
| CC(C)C1CCC(=O)C([N+](=O)[O-])C1 + hydrogen cyanide, C#N ⇌ CC(C)C1CCC(O)(C#N)C([N+](=O)[O-])C1 | addition of hydrogen cyanide to the carbonyl group | -15.2 |
| CC(C)C1CCC(=O)C([N+](=O)[O-])C1 + methylamine, CN ⇌ CN=C1CCC(C(C)C)CC1[N+](=O)[O-] + water, O | imine formation with methylamine | -3.1 |
| CC(C)C1CCC(=O)C([N+](=O)[O-])C1 + hydroxylamine, NO ⇌ CC(C)C1CCC(=NO)C([N+](=O)[O-])C1 + water, O | oxime formation | -11.0 |
| CC(C)C1CCC(=O)C(c2ccccc2)C1 + water, O ⇌ CC(C)C1CCC(O)(O)C(c2ccccc2)C1 | hydration of the carbonyl group | -8.9 |
| CC(C)C1CCC(=O)C(c2ccccc2)C1 + chlorine, ClCl ⇌ CC(C)(Cl)C1CCC(=O)C(c2ccccc2)C1 + hydrogen chloride, Cl | chlorination of a saturated carbon | -33.1 |
| CC(C)C1CCC(=O)C(c2ccccc2)C1 + nitric acid, O[N+](=O)[O-] ⇌ CC(C)C1CCC(=O)C(c2ccccc2[N+](=O)[O-])C1 + water, O | nitration of the aromatic ring with nitric acid | -28.9 |
| CC(C)C1CCC(=O)C(c2ccccc2)C1 + methanol, CO ⇌ COC1(O)CCC(C(C)C)CC1c1ccccc1 | addition of methanol to the carbonyl group | -12.6 |
| CC(C)C1CCC(=O)CC1 + hydrogen cyanide, C#N ⇌ CC(C)C1CCC(O)(C#N)CC1 | addition of hydrogen cyanide to the carbonyl group | -12.6 |
| CC(C)C1CCC(=O)CC1 + methylamine, CN ⇌ CN=C1CCC(C(C)C)CC1 + water, O | imine formation with methylamine | -0.1 |
| CC(C)C1CCC(=O)CC1 + methane, C ⇌ CC1CCC(=O)CC1 + propane, CCC | exchange of groups with methane | 2.4 |
| CC(C)C1CCC(=O)CC1 + chlorine, ClCl ⇌ CC(C)(Cl)C1CCC(=O)CC1 + hydrogen chloride, Cl | chlorination of a saturated carbon | -33.1 |
| CC(C)C1CCCCC1=O + methane, C ⇌ CC1CCCCC1=O + propane, CCC | exchange of groups with methane | 2.8 |
| CC(C)C1CCCCC1=O + water, O ⇌ CC(C)C1CCCCC1(O)O | hydration of the carbonyl group | -4.7 |
| CC(C)C1CCCCC1=O + chlorine, ClCl ⇌ CC(C)(Cl)C1CCCCC1=O + hydrogen chloride, Cl | chlorination of a saturated carbon | -33.0 |
| CC(C)C1CCCCC1=O + methanol, CO ⇌ COC1(O)CCCCC1C(C)C | addition of methanol to the carbonyl group | -3.5 |
| CC1CC(C=O)CCC1=O + hydroxylamine, NO ⇌ CC1CC(C=O)CCC1=NO + water, O | oxime formation | -10.5 |
| CC1CC(C=O)CCC1=O + hydrogen, [H][H] ⇌ CC1CC(C=O)CCC1O | hydrogenation of the C=O bond | -15.0 |
| CC1CC(C=O)CCC1=O + hydroxylamine, NO ⇌ CC1CC(C=NO)CCC1=O + water, O | oxime formation | -13.1 |
| CC1CC(C=O)CCC1=O + methanol, CO ⇌ COC(O)C1CCC(=O)C(C)C1 | addition of methanol to the carbonyl group | -12.3 |
| CC1CC(CN)CCC1=O + methylamine, CN ⇌ CN=C1CCC(CN)CC1C + water, O | imine formation with methylamine | 1.7 |
| CC1CC(CN)CCC1=O + chlorine, ClCl ⇌ CC1CC(CN)C(Cl)CC1=O + hydrogen chloride, Cl | chlorination of a saturated carbon | -31.3 |
| CC1CC(CN)CCC1=O + hydrogen, [H][H] ⇌ CC1CC(CN)CCC1O | hydrogenation of the C=O bond | -14.8 |
| CC1CC(CN)CCC1=O + hydroxylamine, NO ⇌ CC1CC(CN)CCC1=NO + water, O | oxime formation | -10.3 |
| CC1CC(CO)CCC1=O ⇌ CC1CC(C=O)CCC1=O + hydrogen, [H][H] | loss of hydrogen from the alcohol | 17.4 |
| CC1CC(CO)CCC1=O + water, O ⇌ CC1CC(CO)CCC1(O)O | hydration of the carbonyl group | -6.6 |
| CC1CC(CO)CCC1=O + hydrogen, [H][H] ⇌ CC1CC(CO)CCC1O | hydrogenation of the C=O bond | -14.7 |
| CC1CC(CO)CCC1=O + methanol, CO ⇌ COC1(O)CCC(CO)CC1C | addition of methanol to the carbonyl group | -9.7 |
| CC1CC(Cc2ccccc2)CCC1=O + hydrogen, [H][H] ⇌ CC1CC(Cc2ccccc2)CCC1O | hydrogenation of the C=O bond | -14.4 |
| CC1CC(Cc2ccccc2)CCC1=O + chlorine, ClCl ⇌ CC1CC(C(Cl)c2ccccc2)CCC1=O + hydrogen chloride, Cl | chlorination of a saturated carbon | -29.6 |
| CC1CC(Cc2ccccc2)CCC1=O + methylamine, CN ⇌ CN=C1CCC(Cc2ccccc2)CC1C + water, O | imine formation with methylamine | 0.2 |
| CC1CC(Cc2ccccc2)CCC1=O + hydrogen cyanide, C#N ⇌ CC1CC(Cc2ccccc2)CCC1(O)C#N | addition of hydrogen cyanide to the carbonyl group | -13.2 |
| CC1CC(Cl)CCC1=O ⇌ CC1C=CCCC1=O + hydrogen chloride, Cl | loss of hydrogen chloride | 16.4 |
| CC1CC(Cl)CCC1=O ⇌ CC1CC=CCC1=O + hydrogen chloride, Cl | loss of hydrogen chloride | 15.6 |
| CC1CC(Cl)CCC1=O + methanol, CO ⇌ COC1(O)CCC(Cl)CC1C | addition of methanol to the carbonyl group | -10.3 |
| CC1CC(Cl)CCC1=O + chlorine, ClCl ⇌ CC1C(=O)CCC(Cl)C1Cl + hydrogen chloride, Cl | chlorination of a saturated carbon | -28.1 |
| CC1CC(F)CCC1=O + methylamine, CN ⇌ CN=C1CCC(F)CC1C + water, O | imine formation with methylamine | 0.0 |
| CC1CC(F)CCC1=O + water, O ⇌ CC1CC(F)CCC1(O)O | hydration of the carbonyl group | -7.1 |
| CC1CC(F)CCC1=O + hydroxylamine, NO ⇌ CC1CC(F)CCC1=NO + water, O | oxime formation | -10.6 |
| CC1CC(F)CCC1=O + methanol, CO ⇌ COC1(O)CCC(F)CC1C | addition of methanol to the carbonyl group | -10.3 |